# Molecules in contact, computed (isolated molecules, best geometry found, against the relaxed molecules far apart, ±0.4 kJ/mol)

{"pair": "carbon dioxide, O=C=O with glyoxal, O=CC=O", "interaction_energy_kj_per_mol": -10.9, "closest_contact": "O···H 2.65 Å"}
{"pair": "phenol, Oc1ccccc1 with isobutane, CC(C)C", "interaction_energy_kj_per_mol": -13.2, "closest_contact": "C···H 2.81 Å"}
{"pair": "ClC/C=C/CBr with hydrogen chloride, Cl", "interaction_energy_kj_per_mol": -16.1, "closest_contact": "Br···H 2.57 Å"}
{"pair": "COCCC=N with toluene, Cc1ccccc1", "interaction_energy_kj_per_mol": -19.7, "closest_contact": "H···H 2.57 Å"}
{"pair": "Fc1ccno1 with chlorobenzene, Clc1ccccc1", "interaction_energy_kj_per_mol": -19.8, "closest_contact": "N···H 3.10 Å"}
{"pair": "COC(=S)CBr with toluene, Cc1ccccc1", "interaction_energy_kj_per_mol": -25.2, "closest_contact": "H···H 2.55 Å"}
{"pair": "SN1CC1 with pyrrole, c1cc[nH]c1", "interaction_energy_kj_per_mol": -28.6, "closest_contact": "N···H 2.03 Å"}
{"pair": "C=C/C=N/OC with acetamide, CC(N)=O", "interaction_energy_kj_per_mol": -29.8, "closest_contact": "O···H 2.03 Å"}

9
O=C=O and O=CC=O, interaction energy -10.9 kJ/mol
O -2.3283 1.0768 -2.2828
C -2.4263 0.7760 -1.1690
O -2.5500 0.4806 -0.0522
O 2.1137 -0.8402 1.9871
C 1.9072 -0.5883 0.8271
C 0.5281 -0.1925 0.3450
O 0.3302 0.0715 -0.8161
H 2.6855 -0.6224 0.0494
H -0.2601 -0.1616 1.1115

14
ClC/C=C/CBr and Cl, interaction energy -16.1 kJ/mol
Cl -0.5539 1.0333 2.9671
C -1.2210 -0.2152 1.8661
C -0.7212 -0.0020 0.4826
C 0.0101 -0.9084 -0.1677
C 0.4887 -0.7054 -1.5546
Br 2.4494 -0.5517 -1.5717
H -0.9175 -1.1816 2.2571
H -2.3013 -0.1196 1.9275
H -0.9656 0.9429 0.0114
H 0.2866 -1.8376 0.3174
H 0.1188 0.2153 -1.9930
H 0.2837 -1.5485 -2.2054
Cl 1.1368 2.9527 -1.1770
H 1.9065 1.9258 -1.1597